Calculated bond dissociation enthalpy by substituent (isolated molecules, 298.15 K, ±0.6 kcal/mol)

| substituent | molecule | product | bond dissociation enthalpy (kcal/mol) |
| --- | --- | --- | --- |
| dimethylamino | CN(C)c1ccc(Cc2ccccc2)cn1 | CN(C)c1[c]cc(Cc2ccccc2)cn1 + [H] | 110.8 |
| isopropyl | CC(C)c1ccc(Cc2ccccc2)cn1 | CC(C)c1[c]cc(Cc2ccccc2)cn1 + [H] | 112.5 |
| vinyl | C=Cc1ccc(Cc2ccccc2)cn1 | C=Cc1[c]cc(Cc2ccccc2)cn1 + [H] | 112.7 |
| mercapto | Sc1ccc(Cc2ccccc2)cn1 | Sc1[c]cc(Cc2ccccc2)cn1 + [H] | 113.3 |
| acetoxy | CC(=O)Oc1ccc(Cc2ccccc2)cn1 | CC(=O)Oc1[c]cc(Cc2ccccc2)cn1 + [H] | 114.0 |
| bromo | Brc1ccc(Cc2ccccc2)cn1 | Brc1[c]cc(Cc2ccccc2)cn1 + [H] | 114.0 |
| acetamido | CC(=O)Nc1ccc(Cc2ccccc2)cn1 | CC(=O)Nc1[c]cc(Cc2ccccc2)cn1 + [H] | 114.0 |
| chloro | Clc1ccc(Cc2ccccc2)cn1 | Clc1[c]cc(Cc2ccccc2)cn1 + [H] | 114.2 |
| methoxy | COc1ccc(Cc2ccccc2)cn1 | COc1[c]cc(Cc2ccccc2)cn1 + [H] | 114.3 |
| acetyl | CC(=O)c1ccc(Cc2ccccc2)cn1 | CC(=O)c1[c]cc(Cc2ccccc2)cn1 + [H] | 114.8 |
| nitro | O=[N+]([O-])c1ccc(Cc2ccccc2)cn1 | O=[N+]([O-])c1[c]cc(Cc2ccccc2)cn1 + [H] | 114.8 |
| carboxy | O=C(O)c1ccc(Cc2ccccc2)cn1 | O=C(O)c1[c]cc(Cc2ccccc2)cn1 + [H] | 115.6 |